Electron affinities of radicals (computed, isolated molecules, 298.15 K, machine-learned potential, ±0.02 eV):

| radical | anion | electron affinity (eV) |
| --- | --- | --- |
| O=[N+]([O-])C1=CN=C[N]1 | O=[N+]([O-])c1cnc[n-]1 | 3.804 |